## Bond strengths (calculated, isolated molecules, 298.15 K, machine-learned potential, ±0.6 kcal/mol)

### CN(C)COc1cccc(C(=O)O)c1

| bond | radicals formed | bond dissociation enthalpy (kcal/mol) |
| --- | --- | --- |
| C-N | methyl radical, [CH3] + C[N]COc1cccc(C(=O)O)c1 | 81.2 |
| C-N | C[N]C + [CH2]Oc1cccc(C(=O)O)c1 | 82.5 |
| C-O | [CH2]N(C)C + [O]c1cccc(C(=O)O)c1 | 64.8 |
| C-O | CN(C)C[O] + O=C(O)c1c[c]ccc1 | 102.2 |
| C-C | CN(C)COc1c[c]ccc1 + O=[C]O | 107.0 |
| C-O | CN(C)COc1cccc([C]=O)c1 + hydroxyl radical, [OH] | 109.5 |
| C-H | [CH2]N(C)COc1cccc(C(=O)O)c1 + hydrogen atom, [H] | 94.1 |
| C-H | CN(C)[CH]Oc1cccc(C(=O)O)c1 + hydrogen atom, [H] | 94.5 |
| C-H | CN(C)COc1[c]ccc(C(=O)O)c1 + hydrogen atom, [H] | 112.9 |
| C-H | CN(C)COc1c[c]cc(C(=O)O)c1 + hydrogen atom, [H] | 112.9 |
| C-H | CN(C)COc1cc[c]c(C(=O)O)c1 + hydrogen atom, [H] | 114.8 |
| O-H | CN(C)COc1cccc(C([O])=O)c1 + hydrogen atom, [H] | 109.4 |
| C-H | CN(C)COc1[c]c(C(=O)O)ccc1 + hydrogen atom, [H] | 113.7 |

### CN(C)COc1cccc(C(N)=O)c1

| bond | radicals formed | bond dissociation enthalpy (kcal/mol) |
| --- | --- | --- |
| C-N | methyl radical, [CH3] + C[N]COc1cccc(C(N)=O)c1 | 82.1 |
| C-N | C[N]C + [CH2]Oc1cccc(C(N)=O)c1 | 82.4 |
| C-O | [CH2]N(C)C + NC(=O)c1cccc([O])c1 | 64.1 |
| C-O | CN(C)C[O] + NC(=O)c1c[c]ccc1 | 102.3 |
| C-C | CN(C)COc1c[c]ccc1 + N[C]=O | 100.9 |
| C-N | CN(C)COc1cccc([C]=O)c1 + amino radical, [NH2] | 98.1 |
| C-H | [CH2]N(C)COc1cccc(C(N)=O)c1 + hydrogen atom, [H] | 94.0 |
| C-H | CN(C)[CH]Oc1cccc(C(N)=O)c1 + hydrogen atom, [H] | 94.7 |
| C-H | CN(C)COc1[c]ccc(C(N)=O)c1 + hydrogen atom, [H] | 113.1 |
| C-H | CN(C)COc1c[c]cc(C(N)=O)c1 + hydrogen atom, [H] | 112.7 |
| C-H | CN(C)COc1cc[c]c(C(N)=O)c1 + hydrogen atom, [H] | 111.8 |
| N-H | CN(C)COc1cccc(C([NH])=O)c1 + hydrogen atom, [H] | 110.5 |
| C-H | CN(C)COc1[c]c(C(N)=O)ccc1 + hydrogen atom, [H] | 111.5 |

### CN(C)COc1cccc(C=O)c1

| bond | radicals formed | bond dissociation enthalpy (kcal/mol) |
| --- | --- | --- |
| C-N | methyl radical, [CH3] + C[N]COc1cccc(C=O)c1 | 81.2 |
| C-N | C[N]C + [CH2]Oc1cccc(C=O)c1 | 82.6 |
| C-O | [CH2]N(C)C + [O]c1cccc(C=O)c1 | 65.0 |
| C-O | CN(C)C[O] + O=Cc1c[c]ccc1 | 102.4 |
| C-C | CN(C)COc1c[c]ccc1 + formyl radical, [CH]=O | 99.6 |
| C-H | [CH2]N(C)COc1cccc(C=O)c1 + hydrogen atom, [H] | 93.8 |
| C-H | CN(C)[CH]Oc1cccc(C=O)c1 + hydrogen atom, [H] | 94.8 |
| C-H | CN(C)COc1[c]ccc(C=O)c1 + hydrogen atom, [H] | 113.1 |
| C-H | CN(C)COc1c[c]cc(C=O)c1 + hydrogen atom, [H] | 112.8 |
| C-H | CN(C)COc1cc[c]c(C=O)c1 + hydrogen atom, [H] | 114.4 |
| C-H | CN(C)COc1cccc([C]=O)c1 + hydrogen atom, [H] | 91.2 |
| C-H | CN(C)COc1[c]c(C=O)ccc1 + hydrogen atom, [H] | 113.9 |

### CN(C)COc1cccc(CN)c1

| bond | radicals formed | bond dissociation enthalpy (kcal/mol) |
| --- | --- | --- |
| C-N | methyl radical, [CH3] + C[N]COc1cccc(CN)c1 | 81.8 |
| C-N | C[N]C + [CH2]Oc1cccc(CN)c1 | 81.8 |
| C-O | [CH2]N(C)C + NCc1cccc([O])c1 | 62.5 |
| C-O | CN(C)C[O] + NCc1c[c]ccc1 | 101.6 |
| C-C | CN(C)COc1c[c]ccc1 + [CH2]N | 95.2 |
| C-N | [CH2]c1cccc(OCN(C)C)c1 + amino radical, [NH2] | 73.3 |
| C-H | [CH2]N(C)COc1cccc(CN)c1 + hydrogen atom, [H] | 93.9 |
| C-H | CN(C)[CH]Oc1cccc(CN)c1 + hydrogen atom, [H] | 94.3 |
| C-H | CN(C)COc1[c]ccc(CN)c1 + hydrogen atom, [H] | 112.8 |
| C-H | CN(C)COc1c[c]cc(CN)c1 + hydrogen atom, [H] | 112.4 |
| C-H | CN(C)COc1cc[c]c(CN)c1 + hydrogen atom, [H] | 113.5 |
| C-H | CN(C)COc1cccc([CH]N)c1 + hydrogen atom, [H] | 80.6 |
| N-H | CN(C)COc1cccc(C[NH])c1 + hydrogen atom, [H] | 100.0 |
| C-H | CN(C)COc1[c]c(CN)ccc1 + hydrogen atom, [H] | 112.4 |

### CN(C)COc1cccc(CO)c1

| bond | radicals formed | bond dissociation enthalpy (kcal/mol) |
| --- | --- | --- |
| C-N | methyl radical, [CH3] + C[N]COc1cccc(CO)c1 | 81.1 |
| C-N | C[N]C + [CH2]Oc1cccc(CO)c1 | 82.0 |
| C-O | [CH2]N(C)C + [O]c1cccc(CO)c1 | 63.1 |
| C-O | CN(C)C[O] + OCc1c[c]ccc1 | 101.6 |
| C-C | CN(C)COc1c[c]ccc1 + [CH2]O | 99.1 |
| C-O | [CH2]c1cccc(OCN(C)C)c1 + hydroxyl radical, [OH] | 81.5 |
| C-H | [CH2]N(C)COc1cccc(CO)c1 + hydrogen atom, [H] | 94.0 |
| C-H | CN(C)[CH]Oc1cccc(CO)c1 + hydrogen atom, [H] | 94.2 |
| C-H | CN(C)COc1[c]ccc(CO)c1 + hydrogen atom, [H] | 112.8 |
| C-H | CN(C)COc1c[c]cc(CO)c1 + hydrogen atom, [H] | 112.5 |
| C-H | CN(C)COc1cc[c]c(CO)c1 + hydrogen atom, [H] | 113.7 |
| C-H | CN(C)COc1cccc([CH]O)c1 + hydrogen atom, [H] | 84.2 |
| O-H | CN(C)COc1cccc(C[O])c1 + hydrogen atom, [H] | 104.9 |
| C-H | CN(C)COc1[c]c(CO)ccc1 + hydrogen atom, [H] | 113.0 |

### CN(C)COc1cccc(Cc2ccccc2)c1

| bond | radicals formed | bond dissociation enthalpy (kcal/mol) |
| --- | --- | --- |
| C-N | methyl radical, [CH3] + C[N]COc1cccc(Cc2ccccc2)c1 | 80.5 |
| C-N | C[N]C + [CH2]Oc1cccc(Cc2ccccc2)c1 | 81.9 |
| C-O | [CH2]N(C)C + [O]c1cccc(Cc2ccccc2)c1 | 62.7 |
| C-O | CN(C)C[O] + [c]1cccc(Cc2ccccc2)c1 | 101.6 |
| C-C | CN(C)COc1c[c]ccc1 + benzyl radical, [CH2]c1ccccc1 | 90.7 |
| C-C | [CH2]c1cccc(OCN(C)C)c1 + phenyl radical, [c]1ccccc1 | 90.7 |
| C-H | [CH2]N(C)COc1cccc(Cc2ccccc2)c1 + hydrogen atom, [H] | 93.9 |
| C-H | CN(C)[CH]Oc1cccc(Cc2ccccc2)c1 + hydrogen atom, [H] | 94.2 |
| C-H | CN(C)COc1[c]ccc(Cc2ccccc2)c1 + hydrogen atom, [H] | 112.8 |
| C-H | CN(C)COc1c[c]cc(Cc2ccccc2)c1 + hydrogen atom, [H] | 112.3 |
| C-H | CN(C)COc1cc[c]c(Cc2ccccc2)c1 + hydrogen atom, [H] | 113.6 |
| C-H | CN(C)COc1cccc([CH]c2ccccc2)c1 + hydrogen atom, [H] | 83.1 |
| C-H | CN(C)COc1cccc(Cc2[c]cccc2)c1 + hydrogen atom, [H] | 112.7 |
| C-H | CN(C)COc1cccc(Cc2c[c]ccc2)c1 + hydrogen atom, [H] | 112.4 |
| C-H | CN(C)COc1cccc(Cc2cc[c]cc2)c1 + hydrogen atom, [H] | 112.9 |
| C-H | CN(C)COc1[c]c(Cc2ccccc2)ccc1 + hydrogen atom, [H] | 112.5 |

### CN(C)COc1cccc(F)c1

| bond | radicals formed | bond dissociation enthalpy (kcal/mol) |
| --- | --- | --- |
| C-N | methyl radical, [CH3] + C[N]COc1cccc(F)c1 | 81.4 |
| C-N | C[N]C + [CH2]Oc1cccc(F)c1 | 82.2 |
| C-O | [CH2]N(C)C + [O]c1cccc(F)c1 | 63.9 |
| C-O | CN(C)C[O] + Fc1c[c]ccc1 | 101.7 |
| C-F | CN(C)COc1c[c]ccc1 + fluorine atom, [F] | 126.5 |
| C-H | [CH2]N(C)COc1cccc(F)c1 + hydrogen atom, [H] | 93.8 |
| C-H | CN(C)[CH]Oc1cccc(F)c1 + hydrogen atom, [H] | 94.1 |
| C-H | CN(C)COc1[c]ccc(F)c1 + hydrogen atom, [H] | 113.3 |
| C-H | CN(C)COc1c[c]cc(F)c1 + hydrogen atom, [H] | 112.8 |
| C-H | CN(C)COc1cc[c]c(F)c1 + hydrogen atom, [H] | 116.2 |
| C-H | CN(C)COc1[c]c(F)ccc1 + hydrogen atom, [H] | 115.0 |

### CN(C)COc1cccc(N(C)C)c1

| bond | radicals formed | bond dissociation enthalpy (kcal/mol) |
| --- | --- | --- |
| C-N | methyl radical, [CH3] + C[N]COc1cccc(N(C)C)c1 | 81.3 |
| C-N | C[N]C + [CH2]Oc1cccc(N(C)C)c1 | 81.6 |
| C-O | [CH2]N(C)C + CN(C)c1cccc([O])c1 | 62.1 |
| C-O | CN(C)C[O] + CN(C)c1c[c]ccc1 | 101.2 |
| C-N | CN(C)COc1c[c]ccc1 + C[N]C | 94.4 |
| C-N | C[N]c1cccc(OCN(C)C)c1 + methyl radical, [CH3] | 69.4 |
| C-H | [CH2]N(C)COc1cccc(N(C)C)c1 + hydrogen atom, [H] | 93.6 |
| C-H | CN(C)[CH]Oc1cccc(N(C)C)c1 + hydrogen atom, [H] | 95.0 |
| C-H | CN(C)COc1[c]ccc(N(C)C)c1 + hydrogen atom, [H] | 113.4 |
| C-H | CN(C)COc1c[c]cc(N(C)C)c1 + hydrogen atom, [H] | 112.0 |
| C-H | CN(C)COc1cc[c]c(N(C)C)c1 + hydrogen atom, [H] | 112.1 |
| C-H | [CH2]N(C)c1cccc(OCN(C)C)c1 + hydrogen atom, [H] | 90.2 |
| C-H | CN(C)COc1[c]c(N(C)C)ccc1 + hydrogen atom, [H] | 111.1 |